Bond strengths of NC(O)(Br)CCl, calculated (isolated molecules, 298.15 K, some bonds left out, ±1.8 kJ/mol)

bond	radicals formed	bond dissociation enthalpy (kJ/mol)
C-O	N[C](Br)CCl + [OH]	393
C-N	[NH2] + O[C](Br)CCl	383
C-C	N[C](O)Br + [CH2]Cl	346